# Bonds broken and formed (calculated, gas phase, 298.15 K, bond dissociation enthalpies in kJ/mol, ±2 kJ/mol)

O=S1(=O)CCC=C1F + methane (C) -> CC1=CCCS1(=O)=O + hydrogen fluoride (F); broken C-F in O=S1(=O)CCC=C1F 513, C-H in methane (C) 438; formed C-C in CC1=CCCS1(=O)=O 462, F-H in hydrogen fluoride (F) 570; ΔH 951 - 1032 = -81 kJ/mol